Geometry of N#CN(C(=O)N(c1ccncn1)C(F)F)c1ncon1, C9H5F2N7O2 (calculated, isolated molecules, Å, at the energy minimum):

25
N#CN(C(=O)N(c1ccncn1)C(F)F)c1ncon1
N 3.58 1.74 -1.93
C 2.65 1.14 -1.60
N 1.58 0.42 -1.21
C 0.36 0.71 -1.87
O 0.37 1.25 -2.93
N -0.80 0.27 -1.22
C -0.99 0.34 0.18
C -1.92 -0.46 0.83
C -2.02 -0.27 2.19
N -1.26 0.60 2.87
C -0.40 1.30 2.14
N -0.24 1.23 0.82
C -1.93 0.08 -2.08
F -2.36 -1.20 -2.01
F -2.96 0.85 -1.67
C 1.78 -0.56 -0.23
N 2.75 -0.41 0.72
C 2.60 -1.51 1.38
O 1.63 -2.30 0.93
N 1.09 -1.66 -0.19
H -2.52 -1.19 0.31
H -2.72 -0.86 2.77
H 0.22 2.01 2.66
H -1.66 0.32 -3.10
H 3.15 -1.85 2.24

Rotational constants (GHz): 0.448, 0.366, 0.268